# Computed proton affinities of C=C(C)C1=CCCC1SC (isolated molecules, 298.15 K, machine-learned potential, ±0.5 kcal/mol)

ion formed: atom; proton affinity (kcal/mol)
- C=C(C)C1=CCCC1[SH+]C: S; 209.8